Reaction enthalpies from bond strengths (computed, gas phase, 298.15 K, bond dissociation enthalpies in kJ/mol, ±2 kJ/mol):

CC(=O)C(O)CN + bromine, BrBr -> NBr + CC(=O)C(O)CBr: ΔH 48 kJ/mol
  broken: N-C in CC(=O)C(O)CN 370, Br-Br in bromine, BrBr 192
  formed: N-Br in NBr 218, C-Br in CC(=O)C(O)CBr 296